Effects of one substituent, calculated (gas phase, 298.15 K, ±2 kJ/mol)

Bond dissociation enthalpy:

substituent: molecule | product | bond dissociation enthalpy (kJ/mol)
acetyl: CC(=O)C(O)(O)CC(F)F | CC(=O)[C](O)CC(F)F + [OH] | 348
2-furyl: OC(O)(CC(F)F)c1ccco1 | [OH] + O[C](CC(F)F)c1ccco1 | 351
carboxy: O=C(O)C(O)(O)CC(F)F | O=C(O)[C](O)CC(F)F + [OH] | 355
4-methoxyphenyl: COc1ccc(C(O)(O)CC(F)F)cc1 | COc1ccc([C](O)CC(F)F)cc1 + [OH] | 376
mercapto: OC(O)(S)CC(F)F | [OH] + O[C](S)CC(F)F | 397
methylsulfinyl: CS(=O)C(O)(O)CC(F)F | CS(=O)[C](O)CC(F)F + [OH] | 405
H: OC(O)CC(F)F | [OH] + O[CH]CC(F)F | 415

Proton affinity:

substituent: molecule | product | proton affinity (kJ/mol)
nitrosooxy: NC(=O)CNC(=O)CON=O | NC(=O)CNC(=[OH+])CON=O | 879
4-cyanophenyl: N#Cc1ccc(CC(=O)NCC(N)=O)cc1 | N#Cc1ccc(CC(=[OH+])NCC(N)=O)cc1 | 915
mercapto: NC(=O)CNC(=O)CS | NC(=O)CNC(=[OH+])CS | 916
phenoxy: NC(=O)CNC(=O)COc1ccccc1 | NC(=O)CNC(=[OH+])COc1ccccc1 | 921
formyl: NC(=O)CNC(=O)CC=O | NC(=O)CNC(=[OH+])CC=O | 922
methylperoxy: COOCC(=O)NCC(N)=O | COOCC(=[OH+])NCC(N)=O | 925
isopropyl: CC(C)CC(=O)NCC(N)=O | CC(C)CC(=[OH+])NCC(N)=O | 926
dimethylamino: CN(C)CC(=O)NCC(N)=O | CN(C)CC(=[OH+])NCC(N)=O | 936